Calculated conformers of C=CC[SiH2]Cc1ccc(C)cc1 (gas phase, atoms numbered as in the SMILES, hydrogens last, ±0.4 kJ/mol):

conformer: shape | energy above the lowest (kJ/mol)
1: C1-C2-C3-Si4 -114°; C2-C3-Si4-C5 65°; C3-Si4-C5-C6 59°; Si4-C5-C6-C7 -101° | 0.0
2: C1-C2-C3-Si4 -115°; C2-C3-Si4-C5 67°; C3-Si4-C5-C6 60°; Si4-C5-C6-C7 80° | 0.2
3: C1-C2-C3-Si4 -106°; C2-C3-Si4-C5 -61°; C3-Si4-C5-C6 -59°; Si4-C5-C6-C7 -80° | 2.4
4: C1-C2-C3-Si4 -107°; C2-C3-Si4-C5 -173°; C3-Si4-C5-C6 56°; Si4-C5-C6-C7 -94° | 3.3
5: C1-C2-C3-Si4 107°; C2-C3-Si4-C5 174°; C3-Si4-C5-C6 58°; Si4-C5-C6-C7 84° | 3.6